**Enthalpies of isomers (computed, gas phase, 298.15 K)**

C12H9FN2O2 (±0.7 kcal/mol):

| isomer | relative enthalpy (kcal/mol) |
| --- | --- |
| N#Cc1ccc([C@@H]2C(=O)NC(=O)[C@H]2CF)cc1 | 0.0 |
| COC(=O)c1ccnc(-c2ccc(F)cc2)n1 | 13.9 |

C6H10N2O4 (±0.5 kcal/mol):

| isomer | relative enthalpy (kcal/mol) |
| --- | --- |
| COC(=O)CNC(=O)[C@@H](N)C=O | 0.0 |
| CN(/C=C/[N+](=O)[O-])CCC(=O)O | 70.5 |

C13H18OS (±0.2 kcal/mol):

| isomer | relative enthalpy (kcal/mol) |
| --- | --- |
| C=C[C@@H](CCO)C[C@H](C=C)c1cccs1 | 0.0 |
| C=C[C@@H](CCO)C[C@@H](C=C)c1cccs1 | 0.1 |

C11H19N5O3 (±0.8 kcal/mol):

| isomer | relative enthalpy (kcal/mol) |
| --- | --- |
| C/C(=C\[C@@H](CNCO)CC(=O)Nc1ncon1)CN | 0.0 |
| CC(C)[C@@H](O)c1nc([C@@H](N)N(C)C)cc([N+](=O)[O-])n1 | 32.7 |

C6H11N2OP (±0.5 kcal/mol):

| isomer | relative enthalpy (kcal/mol) |
| --- | --- |
| CP(C)CNC(=O)CC#N | 0.0 |
| CP(C)OCc1ccn[nH]1 | 11.7 |
| CP(C)c1cc(CO)[nH]n1 | 19.2 |
| CP(C)C[C@@H](CC#N)N=O | 61.1 |

C9H12ClNOS (±0.2 kcal/mol):

| isomer | relative enthalpy (kcal/mol) |
| --- | --- |
| C[S@@](=O)[C@H](N)Cc1ccc(Cl)cc1 | 0.0 |
| C[S@@](=O)[C@@H](N)Cc1ccc(Cl)cc1 | 0.4 |

C4H4F2O2 (±0.18 kcal/mol):

| isomer | relative enthalpy (kcal/mol) |
| --- | --- |
| O=C1O[C@@H](F)C[C@@H]1F | 0.0 |
| O=C1O[C@@H](F)C[C@H]1F | 1.2 |

C8H14ClNO2 (±0.2 kcal/mol):

| isomer | relative enthalpy (kcal/mol) |
| --- | --- |
| CN(C)C(=O)[C@@H]1OCCC[C@H]1Cl | 0.0 |
| CN(C)C(=O)[C@@H]1OCCC[C@@H]1Cl | 0.6 |